Conformers of CS/C(O)=C/C(=O)C[Si](C)(C)C, computed (isolated molecules, atoms numbered as in the SMILES, hydrogens last, from a machine-learned potential, ±0.1 kcal/mol):

conformer	shape	energy above the lowest (kcal/mol)
1	C1-S2-C3-O4 1°; S2-C3-O4-H16 180°; C3-C5-C6-O7 0°; C5-C6-C8-Si9 -90°; C6-C8-Si9-C10 64°; hydrogen bond O4-H···O7 1.52 Å	0.00
2	C1-S2-C3-O4 -1°; S2-C3-O4-H16 -180°; C3-C5-C6-O7 0°; C5-C6-C8-Si9 -95°; C6-C8-Si9-C10 -62°; hydrogen bond O4-H···O7 1.52 Å	0.02
3	C1-S2-C3-O4 0°; S2-C3-O4-H16 -180°; C3-C5-C6-O7 0°; C5-C6-C8-Si9 87°; C6-C8-Si9-C10 171°; hydrogen bond O4-H···O7 1.52 Å	0.03
4	C1-S2-C3-O4 -1°; S2-C3-O4-H16 -180°; C3-C5-C6-O7 1°; C5-C6-C8-Si9 98°; C6-C8-Si9-C10 -168°; hydrogen bond O4-H···O7 1.53 Å	0.12